Calculated positions (Å), relaxed molecules. Atoms in the order of the SMILES, hydrogens last

30
C11H18O
C 2.908 2.551 -0.475
C 2.445 1.294 -0.426
C 1.067 0.995 -0.083
C 0.485 -0.225 -0.027
C -0.985 -0.309 0.221
O -1.588 -1.338 -0.033
C -1.760 0.895 0.747
C -2.326 1.674 -0.443
C -2.884 0.427 1.662
C 1.236 -1.510 -0.295
C 0.923 -2.069 -1.685
C 1.008 -2.563 0.791
H 3.932 2.765 -0.741
H 2.264 3.392 -0.251
H 3.115 0.479 -0.663
H 0.460 1.870 0.115
H -1.090 1.539 1.315
H -2.996 1.032 -1.014
H -2.894 2.537 -0.093
H -1.543 2.026 -1.113
H -2.495 -0.128 2.515
H -3.442 1.285 2.036
H -3.565 -0.226 1.120
H 2.298 -1.266 -0.273
H 1.137 -1.331 -2.458
H 1.533 -2.952 -1.878
H -0.126 -2.350 -1.756
H 1.681 -3.405 0.626
H 1.216 -2.157 1.782
H -0.013 -2.931 0.774

Bonds of each atom but hydrogen, with their lengths:
C1: C2 1.340, H13 1.079, H14 1.083
C2: C1 1.340, C3 1.451, H15 1.081
C3: C2 1.451, C4 1.353, H16 1.083
C4: C3 1.353, C5 1.493, C10 1.512
C5: C4 1.493, O6 1.219, C7 1.525
O6: C5 1.219
C7: C5 1.525, C8 1.531, C9 1.523, H17 1.089
C8: C7 1.531, H18 1.090, H19 1.091, H20 1.089
C9: C7 1.523, H21 1.089, H22 1.090, H23 1.088
C10: C4 1.512, C11 1.531, C12 1.530, H24 1.090
C11: C10 1.531, H25 1.090, H26 1.090, H27 1.088
C12: C10 1.530, H28 1.090, H29 1.091, H30 1.085

Double bonds: C1=C2, C3=C4, C5=O6

SMILES: C=C/C=C(/C(=O)C(C)C)C(C)C


9
C4H3NO
N 2.243 1.550 -0.303
C 1.323 0.974 0.100
C 0.176 0.248 0.565
C -0.310 -0.993 -0.277
C -1.079 0.244 -0.246
O -2.025 0.872 -0.593
H 0.072 0.167 1.638
H -0.655 -1.847 0.289
H 0.255 -1.212 -1.173

Bonds of each atom but hydrogen, with their lengths:
N1: C2 1.158
C2: N1 1.158, C3 1.435
C3: C2 1.435, C4 1.576, C5 1.494, H7 1.081
C4: C3 1.576, C5 1.457, H8 1.081, H9 1.082
C5: C3 1.494, C4 1.457, O6 1.187
O6: C5 1.187

Double bond: C5=O6
Triple bond: N1#C2

SMILES: N#C[C@@H]1CC1=O